Bond lengths and angles of C1=CC(c2ccco2)C=C1 (calculated, gas phase, atoms numbered as in the SMILES, hydrogens last)

bond	length (Å)
C1=C2	1.343
C2-C3	1.509
C3-C4	1.489
C4:C5	1.357
C5:C6	1.434
C6:C7	1.353
C7:O8	1.360
C3-C9	1.509
C9=C10	1.343
C10-C1	1.468
O8:C4	1.362

angle	value (degrees)
C2-C1-C10	109.2
C1-C2-C3	109.5
C2-C3-C4	114.6
C2-C3-C9	102.5
C4-C3-C9	114.7
C3-C4-C5	133.0
C3-C4-O8	116.9
C5-C4-O8	110.1
C4-C5-C6	106.4
C5-C6-C7	105.9
C6-C7-O8	110.7
C7-O8-C4	106.9
C3-C9-C10	109.5
C9-C10-C1	109.2